Distorted molecules, calculated positions (Å), displacements from the relaxed shape (Å), forces (kcal/mol/Å, ±0.2) and work on the way back, half of force times distance (kcal/mol). Atoms in the order of the SMILES, hydrogens last

Br/C=C\c1ccncc1

atom,x (Å),y (Å),z (Å),dx (Å),dy (Å),dz (Å),Fx (kcal/mol/Å),Fy (kcal/mol/Å),Fz (kcal/mol/Å),work (kcal/mol)
Br1,-1.503,-0.585,-3.120,-0.056,-0.002,-0.086,-0.2,-20.1,32.6,1.4
C2,-1.489,-1.745,-1.506,-0.048,-0.061,0.006,36.0,51.3,14.9,2.4
C3,-0.876,-1.467,-0.311,-0.014,-0.046,0.027,-0.8,60.7,-67.6,2.3
C4,-0.102,-0.250,0.160,0.002,-0.001,0.049,-44.0,-29.3,-42.3,1.1
C5,-0.306,1.020,-0.365,0.022,-0.035,-0.035,-36.0,-6.1,-13.6,0.1
C6,0.440,2.003,0.138,-0.010,-0.080,-0.051,58.7,44.1,55.5,3.5
N7,1.419,1.885,1.121,0.002,-0.027,0.028,-17.4,7.4,-35.2,0.6
C8,1.641,0.652,1.535,0.021,-0.011,0.016,-56.5,25.4,-47.0,1.1
C9,0.864,-0.388,1.102,-0.027,0.042,0.028,13.2,-75.4,20.3,1.5
H10,-1.909,-2.680,-1.742,0.039,-0.062,-0.051,-11.1,-18.9,-2.3,-0.4
H11,-0.871,-2.233,0.357,0.060,-0.006,-0.028,-3.5,-51.2,42.0,0.5
H12,-1.119,1.342,-1.021,-0.020,0.062,0.027,9.0,-16.8,-0.7,0.6
H13,0.322,3.019,-0.164,0.038,-0.082,-0.025,-5.7,10.6,-6.8,0.5
H14,2.401,0.489,2.165,0.000,-0.043,-0.092,60.7,-9.6,56.7,2.4
H15,1.053,-1.430,1.483,-0.047,-0.014,0.016,-2.2,27.8,-6.2,0.2

Sum of the work: 17.6 kcal/mol. Energy above the relaxed shape: 17.6 kcal/mol

CC[SiH2]OCNC(C)=O

atom,x (Å),y (Å),z (Å),dx (Å),dy (Å),dz (Å),Fx (kcal/mol/Å),Fy (kcal/mol/Å),Fz (kcal/mol/Å),work (kcal/mol)
C1,-0.012,1.978,-1.398,0.000,0.000,0.000,0.7,0.0,1.0,0.0
C2,-0.835,0.827,-1.985,0.000,0.000,0.000,0.6,0.3,0.9,0.0
Si3,-2.005,0.026,-0.781,0.000,0.000,0.000,27.1,-23.7,23.7,0.0
O4,-1.134,-0.689,0.556,0.114,-0.126,-0.005,-166.3,178.0,-26.1,20.6
C5,-0.303,-1.613,0.509,0.000,0.000,0.000,92.0,-124.0,-4.5,0.0
N6,1.029,-1.170,0.233,0.000,0.000,0.000,23.9,-0.1,0.9,0.0
C7,1.790,-0.427,1.106,0.000,0.000,0.000,-4.1,-5.7,-5.6,0.0
C8,1.358,-0.433,2.549,0.000,0.000,0.000,0.0,-0.1,0.5,0.0
O9,2.769,0.177,0.713,0.000,0.000,0.000,3.1,3.3,0.3,0.0
H10,0.646,1.630,-0.602,0.000,0.000,0.000,0.0,-0.1,-0.5,0.0
H11,0.612,2.447,-2.156,0.000,0.000,0.000,-0.3,-0.2,0.0,0.0
H12,-0.659,2.748,-0.978,0.000,0.000,0.000,-0.3,0.4,-0.1,0.0
H13,-1.443,1.184,-2.823,0.000,0.000,0.000,-0.7,0.1,0.3,0.0
H14,-0.175,0.066,-2.414,0.000,0.000,0.000,-0.9,0.1,0.9,0.0
H15,-2.976,1.007,-0.269,0.000,0.000,0.000,3.1,-2.6,5.9,0.0
H16,-2.703,-1.095,-1.457,0.000,0.000,0.000,0.3,1.0,2.4,0.0
H17,-0.578,-2.342,-0.255,0.000,0.000,0.000,9.1,-13.3,-3.1,0.0
H18,-0.326,-2.103,1.478,0.000,0.000,0.000,10.8,-13.2,3.2,0.0
H19,1.297,-1.042,-0.729,0.000,0.000,0.000,1.3,-0.5,-0.3,0.0
H20,0.357,-0.013,2.647,0.000,0.000,0.000,0.2,-0.3,0.2,0.0
H21,1.339,-1.449,2.941,0.000,0.000,0.000,-0.1,0.2,0.0,0.0
H22,2.066,0.161,3.114,0.000,0.000,0.000,0.0,0.2,0.1,0.0

Sum of the work: 20.6 kcal/mol. Energy above the relaxed shape: 18.0 kcal/mol

CC#CCC(=O)/C=C\C#N

atom,x (Å),y (Å),z (Å),dx (Å),dy (Å),dz (Å),Fx (kcal/mol/Å),Fy (kcal/mol/Å),Fz (kcal/mol/Å),work (kcal/mol)
C1,-0.664,-2.115,-2.188,0.000,0.000,0.000,0.1,-0.5,1.0,0.0
C2,-0.833,-1.275,-1.006,0.000,0.000,0.000,-23.6,113.8,157.5,0.0
C3,-1.001,-0.502,0.058,-0.016,0.070,0.097,35.2,-187.4,-261.2,19.5
C4,-1.124,0.266,1.150,0.000,0.000,0.000,-12.3,62.6,88.6,0.0
C5,0.161,0.290,1.958,0.000,0.000,0.000,3.4,3.7,7.3,0.0
O6,0.184,-0.084,3.110,0.000,0.000,0.000,0.1,-0.7,-0.7,0.0
C7,1.442,0.757,1.354,0.000,0.000,0.000,-0.8,-0.2,-1.4,0.0
C8,1.626,1.554,0.291,0.000,0.000,0.000,0.3,0.1,0.7,0.0
C9,0.598,2.116,-0.527,0.000,0.000,0.000,0.8,-0.4,0.3,0.0
N10,-0.192,2.618,-1.208,0.000,0.000,0.000,-0.7,0.4,-0.3,0.0
H11,-1.588,-2.158,-2.760,0.000,0.000,0.000,-0.9,0.2,-0.4,0.0
H12,-0.391,-3.129,-1.902,0.000,0.000,0.000,0.0,0.0,0.0,0.0
H13,0.116,-1.718,-2.833,0.000,0.000,0.000,0.4,0.6,-0.3,0.0
H14,-1.397,1.283,0.859,0.000,0.000,0.000,-0.8,4.7,3.9,0.0
H15,-1.898,-0.119,1.812,0.000,0.000,0.000,-1.0,3.2,4.7,0.0
H16,2.312,0.442,1.913,0.000,0.000,0.000,0.2,-0.1,0.2,0.0
H17,2.632,1.846,0.019,0.000,0.000,0.000,-0.4,0.0,0.0,0.0

Sum of the work: 19.5 kcal/mol. Energy above the relaxed shape: 20.2 kcal/mol

NC(=O)c1ccc(C2CCC2)cc1

atom,x (Å),y (Å),z (Å),dx (Å),dy (Å),dz (Å),Fx (kcal/mol/Å),Fy (kcal/mol/Å),Fz (kcal/mol/Å),work (kcal/mol)
N1,-1.820,-1.749,-3.940,-0.002,-0.057,0.080,-114.7,357.6,-262.2,20.6
C2,-1.386,-0.418,-3.660,-0.007,0.048,-0.059,-33.5,-79.5,39.9,3.0
O3,-1.468,0.500,-4.419,-0.084,-0.003,-0.083,4.9,10.1,-17.7,-0.5
C4,-1.030,-0.321,-2.229,-0.108,0.061,-0.048,77.6,61.1,29.6,3.0
C5,-0.080,0.681,-1.859,0.041,-0.020,-0.039,-98.1,-212.5,203.2,3.8
C6,0.272,0.784,-0.429,-0.063,-0.046,0.089,79.5,127.0,-123.7,10.9
C7,0.005,-0.108,0.491,0.009,-0.001,0.029,-31.4,-32.6,-28.4,0.5
C8,0.411,0.120,1.808,-0.072,0.085,-0.061,33.9,-85.2,107.7,8.1
C9,1.949,0.214,2.194,-0.046,-0.012,0.043,-12.1,53.7,-79.2,1.7
C10,1.602,1.082,3.369,-0.009,-0.072,0.046,-0.8,192.4,-216.6,11.9
C11,0.134,1.336,2.630,-0.108,-0.020,-0.012,75.5,31.3,-5.2,4.4
C12,-0.742,-1.200,0.021,0.077,-0.023,-0.073,-22.5,-28.5,136.8,5.5
C13,-1.303,-1.189,-1.172,-0.029,0.130,0.040,-61.3,-122.2,-110.7,9.3
H14,-1.640,-2.501,-3.654,-0.121,0.016,-0.115,90.7,-309.2,141.0,16.1
H15,-2.174,-1.788,-5.048,-0.178,-0.016,-0.042,30.0,1.6,93.8,4.7
H16,0.114,1.414,-2.331,-0.015,-0.017,0.246,64.0,207.5,-158.3,21.7
H17,1.043,1.781,-0.246,0.082,0.106,0.013,-55.3,-67.2,-2.6,5.8
H18,0.054,-0.756,2.419,-0.058,0.044,-0.047,2.0,12.2,-8.6,-0.4
H19,2.464,0.709,1.297,-0.002,-0.078,-0.047,-16.2,2.9,32.0,0.8
H20,2.585,-0.584,2.329,0.001,0.081,-0.029,16.8,-55.8,14.7,2.5
H21,1.522,0.572,4.119,0.011,-0.022,-0.132,-22.8,-119.4,199.6,12.0
H22,2.187,2.067,3.469,-0.042,0.036,-0.032,-15.9,-40.3,6.5,0.5
H23,-0.640,1.407,3.313,0.008,-0.012,0.048,-43.5,-5.0,20.4,-0.3
H24,0.142,2.207,1.951,-0.120,0.000,-0.010,5.0,-0.8,15.2,0.4
H25,-1.135,-1.931,0.919,-0.029,-0.025,0.078,26.2,32.8,-61.4,3.2
H26,-1.855,-2.237,-1.554,0.075,-0.094,-0.096,21.9,68.2,34.0,4.0

Sum of the work: 153.2 kcal/mol. Energy above the relaxed shape: 150.4 kcal/mol

C#CC[C@@H](C=C)N/C=C/SC

atom,x (Å),y (Å),z (Å),dx (Å),dy (Å),dz (Å),Fx (kcal/mol/Å),Fy (kcal/mol/Å),Fz (kcal/mol/Å),work (kcal/mol)
C1,3.152,0.294,2.863,0.043,0.049,0.031,-179.8,-65.3,-9.1,5.6
C2,1.907,-0.154,2.819,-0.065,-0.007,0.050,202.9,81.0,5.6,6.7
C3,0.531,-0.561,2.695,-0.066,0.067,0.063,150.2,-141.2,-197.9,15.9
C4,-0.020,-0.354,1.270,-0.040,-0.009,0.032,54.3,31.1,-30.5,1.7
C5,-0.209,1.200,0.878,-0.086,0.068,-0.117,526.6,-225.2,83.0,35.2
C6,-1.255,1.578,0.811,0.035,-0.165,0.007,-555.0,300.4,-63.6,34.7
N7,0.999,-0.962,0.248,0.139,0.040,-0.010,-132.6,12.8,88.8,9.4
C8,0.542,-1.072,-0.953,0.076,0.066,0.102,-74.5,-33.0,-162.6,12.2
C9,-0.802,-0.962,-1.501,-0.035,-0.015,0.053,223.9,-93.7,-62.7,4.9
S10,-1.209,-1.461,-3.154,-0.080,-0.054,0.051,24.4,0.8,16.5,0.6
C11,-1.431,0.152,-3.877,0.047,-0.061,0.048,-7.9,41.2,-55.9,2.8
H12,4.177,0.588,2.855,0.067,-0.005,-0.056,-2.5,-1.0,2.2,0.1
H13,0.582,-1.660,2.761,0.006,0.043,-0.049,-13.1,7.4,15.7,0.3
H14,0.026,-0.122,3.290,0.059,0.027,-0.092,-155.9,116.0,180.0,11.3
H15,-1.012,-0.848,1.252,-0.043,-0.040,0.059,17.3,-0.1,-15.3,0.8
H16,0.851,1.787,0.969,0.049,0.088,-0.011,-65.0,-30.5,-14.7,2.9
H17,-2.400,1.192,0.847,-0.179,0.002,0.037,75.9,2.9,-0.4,6.8
H18,-1.397,2.874,0.578,-0.048,0.066,-0.059,6.7,-82.8,16.3,3.4
H19,1.928,-0.862,0.302,0.080,0.002,-0.095,88.9,16.0,27.1,-2.3
H20,1.324,-1.429,-1.727,0.077,0.068,-0.013,-30.9,12.4,28.9,1.0
H21,-1.525,-0.542,-1.107,0.058,0.034,-0.159,-152.0,88.0,103.3,11.1
H22,-2.372,0.669,-3.355,-0.071,-0.025,0.045,47.9,-19.3,-34.8,2.2
H23,-0.466,0.884,-3.866,0.129,0.038,0.021,-52.5,-42.7,5.3,4.1
H24,-1.620,-0.122,-5.086,0.147,-0.171,-0.125,2.7,25.0,74.6,6.6

Sum of the work: 178.1 kcal/mol. Energy above the relaxed shape: 174.1 kcal/mol